# Calculated conformers of NC(=O)[SiH2]OCC(F)(F)F (gas phase, atoms numbered as in the SMILES, hydrogens last, ±0.004 eV)

conformer: shape, energy above the lowest (eV)
1: H11-N1-C2-O3 -176°; N1-C2-Si4-O5 -2°; C2-Si4-O5-C6 -107°; Si4-O5-C6-C7 84°; O5-C6-C7-F8 56°, 0.000
2: H11-N1-C2-O3 -3°; N1-C2-Si4-O5 -2°; C2-Si4-O5-C6 150°; Si4-O5-C6-C7 83°; O5-C6-C7-F8 -180°, 0.018
3: H11-N1-C2-O3 1°; N1-C2-Si4-O5 0°; C2-Si4-O5-C6 180°; Si4-O5-C6-C7 -180°; O5-C6-C7-F8 -61°, 0.021
4: H11-N1-C2-O3 174°; N1-C2-Si4-O5 133°; C2-Si4-O5-C6 61°; Si4-O5-C6-C7 161°; O5-C6-C7-F8 180°, 0.037
5: H11-N1-C2-O3 173°; N1-C2-Si4-O5 119°; C2-Si4-O5-C6 36°; Si4-O5-C6-C7 -113°; O5-C6-C7-F8 180°, 0.042